Computed conformers (gas phase, atoms numbered as in the SMILES, hydrogens last, ±0.4 kJ/mol)

C=CC[C@H](C=C)C[C@H](C=C)Oc1ccccc1

conformer: shape | energy above the lowest (kJ/mol)
- 1: C1-C2-C3-C4 113°; C2-C3-C4-C5 62°; C3-C4-C5-C6 122°; C3-C4-C7-C8 -173°; C4-C7-C8-C9 -177° | 0.0
- 2: C1-C2-C3-C4 -122°; C2-C3-C4-C5 -168°; C3-C4-C5-C6 -113°; C3-C4-C7-C8 -164°; C4-C7-C8-C9 -170° | 3.8
- 3: C1-C2-C3-C4 -122°; C2-C3-C4-C5 -170°; C3-C4-C5-C6 -13°; C3-C4-C7-C8 -176°; C4-C7-C8-C9 -180° | 4.2
- 4: C1-C2-C3-C4 -113°; C2-C3-C4-C5 69°; C3-C4-C5-C6 -126°; C3-C4-C7-C8 -60°; C4-C7-C8-C9 -160° | 8.0

C=CC[C@H](C=C)C[C@@H](C=C)Oc1ccccc1

- 1: C1-C2-C3-C4 127°; C2-C3-C4-C5 72°; C3-C4-C5-C6 6°; C3-C4-C7-C8 -53°; C4-C7-C8-C9 -175° | 0.0
- 2: C1-C2-C3-C4 120°; C2-C3-C4-C5 -62°; C3-C4-C5-C6 -123°; C3-C4-C7-C8 -58°; C4-C7-C8-C9 -173° | 2.5
- 3: C1-C2-C3-C4 122°; C2-C3-C4-C5 -62°; C3-C4-C5-C6 119°; C3-C4-C7-C8 177°; C4-C7-C8-C9 160° | 4.2
- 4: C1-C2-C3-C4 -2°; C2-C3-C4-C5 -72°; C3-C4-C5-C6 -5°; C3-C4-C7-C8 -65°; C4-C7-C8-C9 -176° | 7.4
- 5: C1-C2-C3-C4 -134°; C2-C3-C4-C5 -167°; C3-C4-C5-C6 -8°; C3-C4-C7-C8 -68°; C4-C7-C8-C9 -174° | 8.5

CCC(C)(C)c1cc(F)no1

- 1: C1-C2-C3-C4 -61°; C2-C3-C6-C7 -125° | 0.0
- 2: C1-C2-C3-C4 -176°; C2-C3-C6-C7 -88° | 3.9
- 3: C1-C2-C3-C4 62°; C2-C3-C6-C7 -112° | 4.3

COC(=O)[C@H](N)CC=O

- 1: C1-O2-C3-O4 2°; O2-C3-C5-N6 162°; C3-C5-N6-H14 -57°; C3-C5-C7-C8 59°; C5-C7-C8-O9 -2° | 0.0
- 2: C1-O2-C3-O4 -2°; O2-C3-C5-N6 -24°; C3-C5-N6-H14 -54°; C3-C5-C7-C8 63°; C5-C7-C8-O9 1° | 0.5
- 3: C1-O2-C3-O4 -1°; O2-C3-C5-N6 -42°; C3-C5-N6-H14 167°; C3-C5-C7-C8 -171°; C5-C7-C8-O9 1° | 2.8
- 4: C1-O2-C3-O4 2°; O2-C3-C5-N6 -89°; C3-C5-N6-H14 62°; C3-C5-C7-C8 -62°; C5-C7-C8-O9 -1° | 3.6
- 5: C1-O2-C3-O4 0°; O2-C3-C5-N6 -148°; C3-C5-N6-H14 -172°; C3-C5-C7-C8 -176°; C5-C7-C8-O9 2° | 6.6

c1coc([C@H]2O[C@@H]2c2ccco2)c1

- 1: O3-C4-C5-O6 -51°; O6-C7-C8-C9 131° | 0.0
- 2: O3-C4-C5-O6 -49°; O6-C7-C8-C9 -7° | 2.4
- 3: O3-C4-C5-O6 173°; O6-C7-C8-C9 -6° | 4.0

c1coc([C@@H]2O[C@@H]2c2ccco2)c1

- 1: O3-C4-C5-O6 -180°; O6-C7-C8-C9 0° | 0.0
- 2: O3-C4-C5-O6 -88°; O6-C7-C8-C9 7° | 1.5
- 3: O3-C4-C5-O6 -31°; O6-C7-C8-C9 -151° | 23.4